Computed reaction enthalpies from bond strengths (isolated molecules, 298.15 K, bond dissociation enthalpies in kJ/mol, from a machine-learned potential, ±2 kJ/mol)

CCC(=O)Nc1cccc(Cl)c1 + methane (C) -> CCC(=O)Nc1cccc(C)c1 + hydrogen chloride (Cl): ΔH -20.1 kJ/mol
  broken: C-Cl in CCC(=O)Nc1cccc(Cl)c1 404.8, C-H in methane (C) 438.0
  formed: C-C in CCC(=O)Nc1cccc(C)c1 431.8, Cl-H in hydrogen chloride (Cl) 431.1

CN(CC=O)C(=O)CC=O + hydrogen chloride (Cl) -> CN(CC=O)C(=O)CCl + formaldehyde (C=O): ΔH 67.1 kJ/mol
  broken: C-C in CN(CC=O)C(=O)CC=O 332.1, Cl-H in hydrogen chloride (Cl) 431.1
  formed: C-Cl in CN(CC=O)C(=O)CCl 327.6, C-H in formaldehyde (C=O) 368.5

N#Cc1ccc(COC=CB(O)O)cc1 + methane (C) -> CCc1ccc(C#N)cc1 + OC=CB(O)O: ΔH -40.3 kJ/mol
  broken: C-O in N#Cc1ccc(COC=CB(O)O)cc1 206.1, C-H in methane (C) 438.0
  formed: C-C in CCc1ccc(C#N)cc1 322.8, O-H in OC=CB(O)O 361.6